**Computed conformers (gas phase, atoms numbered as in the SMILES, hydrogens last, ±0.4 kJ/mol)**

CO[C@H]1O[C@H]1/C=C/[C@@H]1CSC[C@H]1OC

conformer,shape,energy above the lowest (kJ/mol)
1,C1-O2-C3-O4 78°; O4-C5-C6-C7 -137°; C6-C7-C8-C9 -9°; C11-C12-O13-C14 -70°,0.0
2,C1-O2-C3-O4 76°; O4-C5-C6-C7 -133°; C6-C7-C8-C9 13°; C11-C12-O13-C14 -69°,0.4
3,C1-O2-C3-O4 78°; O4-C5-C6-C7 -135°; C6-C7-C8-C9 -119°; C11-C12-O13-C14 -70°,0.9
4,C1-O2-C3-O4 78°; O4-C5-C6-C7 -139°; C6-C7-C8-C9 -123°; C11-C12-O13-C14 -148°,3.3
5,C1-O2-C3-O4 -157°; O4-C5-C6-C7 -148°; C6-C7-C8-C9 -132°; C11-C12-O13-C14 -70°,6.9

CO[C@H]1O[C@H]1/C=C\[C@@H]1CSC[C@H]1OC

conformer,shape,energy above the lowest (kJ/mol)
1,C1-O2-C3-O4 78°; O4-C5-C6-C7 -146°; C6-C7-C8-C9 -134°; C11-C12-O13-C14 -73°,0.0
2,C1-O2-C3-O4 78°; O4-C5-C6-C7 135°; C6-C7-C8-C9 -123°; C11-C12-O13-C14 -70°,2.1
3,C1-O2-C3-O4 -162°; O4-C5-C6-C7 -12°; C6-C7-C8-C9 -148°; C11-C12-O13-C14 -162°,4.2
4,C1-O2-C3-O4 80°; O4-C5-C6-C7 136°; C6-C7-C8-C9 -122°; C11-C12-O13-C14 -146°,5.5
5,C1-O2-C3-O4 -163°; O4-C5-C6-C7 -147°; C6-C7-C8-C9 -149°; C11-C12-O13-C14 -74°,6.3